Conformers (computed, gas phase, atoms numbered as in the SMILES, hydrogens last, ±0.1 kcal/mol)

**CN[C@@H](O[C@]1(Br)CCC[C@@H](C(F)F)S1)S(=O)(=O)c1ccccc1**

conformer  shape                                                                                                                                                        relative energy (kcal/mol)
1          C1-N2-C3-O4 168°; N2-C3-O4-C5 -86°; C3-O4-C5-Br6 83°; C9-C10-C11-F12 -60°; N2-C3-S15-O16 54°; O4 on C5 axial; Br6 on C5 equatorial; C11 on C10 equatorial    0.00
2          C1-N2-C3-O4 160°; N2-C3-O4-C5 -106°; C3-O4-C5-Br6 46°; C9-C10-C11-F12 54°; N2-C3-S15-O16 49°; O4 on C5 axial; Br6 on C5 equatorial; C11 on C10 equatorial    0.22
3          C1-N2-C3-O4 -21°; N2-C3-O4-C5 -105°; C3-O4-C5-Br6 47°; C9-C10-C11-F12 -62°; N2-C3-S15-O16 57°; O4 on C5 axial; Br6 on C5 equatorial; C11 on C10 equatorial   0.22
4          C1-N2-C3-O4 94°; N2-C3-O4-C5 -120°; C3-O4-C5-Br6 -52°; C9-C10-C11-F12 54°; N2-C3-S15-O16 -163°; O4 on C5 axial; Br6 on C5 equatorial; C11 on C10 equatorial  0.23
5          C1-N2-C3-O4 113°; N2-C3-O4-C5 -90°; C3-O4-C5-Br6 81°; C9-C10-C11-F12 57°; N2-C3-S15-O16 -170°; O4 on C5 axial; Br6 on C5 equatorial; C11 on C10 equatorial   0.40

**CN[C@@H](O[C@]1(Br)CCC[C@H](C(F)F)S1)S(=O)(=O)c1ccccc1**

conformer  shape                                                                                                                                                                                         relative energy (kcal/mol)
1          C1-N2-C3-O4 69°; N2-C3-O4-C5 -135°; C3-O4-C5-Br6 56°; C9-C10-C11-F12 61°; N2-C3-S15-O16 -176°; O4 on C5 equatorial; Br6 on C5 axial; C11 on C10 equatorial                                    0.00
2          C1-N2-C3-O4 158°; N2-C3-O4-C5 -88°; C3-O4-C5-Br6 -68°; C9-C10-C11-F12 -62°; N2-C3-S15-O16 -178°; O4 on C5 equatorial; Br6 on C5 axial; C11 on C10 equatorial                                  0.01
3          C1-N2-C3-O4 162°; N2-C3-O4-C5 -117°; C3-O4-C5-Br6 56°; C9-C10-C11-F12 179°; N2-C3-S15-O16 -174°; O4 on C5 equatorial; Br6 on C5 axial; C11 on C10 equatorial                                  1.27
4          C1-N2-C3-O4 77°; N2-C3-O4-C5 -128°; C3-O4-C5-Br6 -65°; C9-C10-C11-F12 -62°; N2-C3-S15-O16 159°; O4 on C5 equatorial; Br6 on C5 axial; C11 on C10 equatorial; hydrogen bond N2-H···O17 2.14 Å  3.65
5          C1-N2-C3-O4 81°; N2-C3-O4-C5 -128°; C3-O4-C5-Br6 -62°; C9-C10-C11-F12 179°; N2-C3-S15-O16 25°; O4 on C5 equatorial; Br6 on C5 axial; C11 on C10 equatorial; hydrogen bond N2-H···O16 2.11 Å   3.68

**NC[C@@H]1C=C(Br)C1**

conformer  shape                              relative energy (kcal/mol)
1          H8-N1-C2-C3 59°; N1-C2-C3-C4 171°  0.00
2          H8-N1-C2-C3 67°; N1-C2-C3-C4 170°  0.03
3          H8-N1-C2-C3 178°; N1-C2-C3-C4 53°  0.03
4          H8-N1-C2-C3 -54°; N1-C2-C3-C4 49°  0.28
5          H8-N1-C2-C3 64°; N1-C2-C3-C4 42°   1.55

**CS(=O)(=O)[C@@H]1C[C@@H](Br)C(=O)O1**

conformer  shape             relative energy (kcal/mol)
1          C1-S2-C5-C6 171°  0.00
2          C1-S2-C5-C6 170°  0.82
3          C1-S2-C5-C6 73°   3.33
4          C1-S2-C5-C6 -72°  4.96
5          C1-S2-C5-C6 -68°  5.46

**CN1CC[C@@H](S(=O)(=O)Nc2cnno2)[C@@H]2CC[C@H]21**

conformer  shape                                                                                                                                              relative energy (kcal/mol)
1          C4-C5-S6-O7 68°; C5-S6-N9-C10 64°; S6-N9-C10-C11 31°; C1 on N2 equatorial; S6 on C5 equatorial; C16 on C15 equatorial; C17 on C18 equatorial       0.00
2          C4-C5-S6-O7 -66°; C5-S6-N9-C10 85°; S6-N9-C10-C11 138°; C1 on N2 equatorial; S6 on C5 equatorial; C16 on C15 equatorial; C17 on C18 equatorial     2.58
3          C4-C5-S6-O7 68°; C5-S6-N9-C10 66°; S6-N9-C10-C11 30°; C1 on N2 axial; S6 on C5 equatorial; C16 on C15 equatorial; C17 on C18 equatorial            2.82
4          C4-C5-S6-O7 -177°; C5-S6-N9-C10 -85°; S6-N9-C10-C11 -138°; C1 on N2 equatorial; S6 on C5 equatorial; C16 on C15 equatorial; C17 on C18 equatorial  2.87

**CN1CC[C@@H](S(=O)(=O)Nc2cnno2)[C@H]2CC[C@@H]21**

conformer  shape                                                     relative energy (kcal/mol)
1          C4-C5-S6-O7 72°; C5-S6-N9-C10 67°; S6-N9-C10-C11 30°      0.00
2          C4-C5-S6-O7 56°; C5-S6-N9-C10 84°; S6-N9-C10-C11 26°      0.92
3          C4-C5-S6-O7 -169°; C5-S6-N9-C10 -66°; S6-N9-C10-C11 -29°  2.07
4          C4-C5-S6-O7 74°; C5-S6-N9-C10 86°; S6-N9-C10-C11 139°     2.64
5          C4-C5-S6-O7 54°; C5-S6-N9-C10 108°; S6-N9-C10-C11 128°    3.18